## Computed tautomers (gas phase, 298.15 K, from a machine-learned potential, ±0.6 kcal/mol)

tautomer A: tautomer B; ΔH (A to B) (kcal/mol); ΔG (A to B) (kcal/mol)
- CS(=O)(=O)C1CCN(C(=N)O)C1: CS(=O)(=O)C1CCN(C(N)=O)C1; -15.8; -15.2
- C=C(O)OC1=CC=NC(=C(C)C)N1: CC(=O)Oc1ccnc(C(C)C)n1; -49.3; -48.1
- C=C(O)Oc1ccnc(C(C)C)n1: CC(=O)Oc1ccnc(C(C)C)n1; -19.8; -20.9
- CC(=O)OC1=NC(=C(C)C)NC=C1: CC(=O)Oc1ccnc(C(C)C)n1; -21.5; -20.3
- CC(=O)OC1=CC=NC(=C(C)C)N1: CC(=O)Oc1ccnc(C(C)C)n1; -25.1; -24.2